**Bond dissociation enthalpy by substituent, calculated (gas phase, 298.15 K, machine-learned potential, ±1.9 kJ/mol)**

substituent: molecule, product, bond dissociation enthalpy (kJ/mol)
formyl: NC(C=O)C(=O)OCC=O, N[C](C=O)C(=O)OCC=O + [H], 291
vinyl: C=CC(N)C(=O)OCC=O, C=C[C](N)C(=O)OCC=O + [H], 294
ethynyl: C#CC(N)C(=O)OCC=O, C#C[C](N)C(=O)OCC=O + [H], 298
acetyl: CC(=O)C(N)C(=O)OCC=O, CC(=O)[C](N)C(=O)OCC=O + [H], 299
carbamoyl: NC(=O)C(N)C(=O)OCC=O, N[C](C(N)=O)C(=O)OCC=O + [H], 302
cyano: N#CC(N)C(=O)OCC=O, N#C[C](N)C(=O)OCC=O + [H], 307
phenyl: NC(C(=O)OCC=O)c1ccccc1, N[C](C(=O)OCC=O)c1ccccc1 + [H], 309
methoxycarbonyl: COC(=O)C(N)C(=O)OCC=O, COC(=O)[C](N)C(=O)OCC=O + [H], 311
acetamido: CC(=O)NC(N)C(=O)OCC=O, CC(=O)N[C](N)C(=O)OCC=O + [H], 311
amino: NC(N)C(=O)OCC=O, N[C](N)C(=O)OCC=O + [H], 312
carboxy: NC(C(=O)O)C(=O)OCC=O, N[C](C(=O)O)C(=O)OCC=O + [H], 320
hydroxy: NC(O)C(=O)OCC=O, N[C](O)C(=O)OCC=O + [H], 327
cyclopropyl: NC(C(=O)OCC=O)C1CC1, N[C](C(=O)OCC=O)C1CC1 + [H], 329
aminomethyl: NCC(N)C(=O)OCC=O, NC[C](N)C(=O)OCC=O + [H], 330
isopropyl: CC(C)C(N)C(=O)OCC=O, CC(C)[C](N)C(=O)OCC=O + [H], 331
ethyl: CCC(N)C(=O)OCC=O, CC[C](N)C(=O)OCC=O + [H], 331
benzyl: NC(Cc1ccccc1)C(=O)OCC=O, N[C](Cc1ccccc1)C(=O)OCC=O + [H], 332
mercapto: NC(S)C(=O)OCC=O, N[C](S)C(=O)OCC=O + [H], 333
methyl: CC(N)C(=O)OCC=O, C[C](N)C(=O)OCC=O + [H], 333
dimethylamino: CN(C)C(N)C(=O)OCC=O, CN(C)[C](N)C(=O)OCC=O + [H], 334
H: NCC(=O)OCC=O, N[CH]C(=O)OCC=O + [H], 336
methylthio: CSC(N)C(=O)OCC=O, CS[C](N)C(=O)OCC=O + [H], 337
tert-butyl: CC(C)(C)C(N)C(=O)OCC=O, CC(C)(C)[C](N)C(=O)OCC=O + [H], 338
methylsulfonyl: CS(=O)(=O)C(N)C(=O)OCC=O, CS(=O)(=O)[C](N)C(=O)OCC=O + [H], 340
nitro: NC(C(=O)OCC=O)[N+](=O)[O-], N[C](C(=O)OCC=O)[N+](=O)[O-] + [H], 340
trifluoromethyl: NC(C(=O)OCC=O)C(F)(F)F, N[C](C(=O)OCC=O)C(F)(F)F + [H], 341
hydroxymethyl: NC(CO)C(=O)OCC=O, N[C](CO)C(=O)OCC=O + [H], 341
methoxy: COC(N)C(=O)OCC=O, CO[C](N)C(=O)OCC=O + [H], 342
chloro: NC(Cl)C(=O)OCC=O, N[C](Cl)C(=O)OCC=O + [H], 352
acetoxy: CC(=O)OC(N)C(=O)OCC=O, CC(=O)O[C](N)C(=O)OCC=O + [H], 361
bromo: NC(Br)C(=O)OCC=O, N[C](Br)C(=O)OCC=O + [H], 365
fluoro: NC(F)C(=O)OCC=O, N[C](F)C(=O)OCC=O + [H], 367

methyl: CCC(C)(C)N, [CH2]C(C)(N)CC + [H], 424
acetyl: CC(=O)CC(C)(C)N, [CH2]C(C)(N)CC(C)=O + [H], 425
H: CC(C)(C)N, [CH2]C(C)(C)N + [H], 425
formyl: CC(C)(N)CC=O, [CH2]C(C)(N)CC=O + [H], 426
dimethylamino: CN(C)CC(C)(C)N, [CH2]C(C)(N)CN(C)C + [H], 426
isopropyl: CC(C)CC(C)(C)N, [CH2]C(C)(N)CC(C)C + [H], 426
cyclopropyl: CC(C)(N)CC1CC1, [CH2]C(C)(N)CC1CC1 + [H], 426
phenyl: CC(C)(N)Cc1ccccc1, [CH2]C(C)(N)Cc1ccccc1 + [H], 426
vinyl: C=CCC(C)(C)N, [CH2]C(C)(N)CC=C + [H], 426
aminomethyl: CC(C)(N)CCN, [CH2]C(C)(N)CCN + [H], 426
methoxycarbonyl: COC(=O)CC(C)(C)N, [CH2]C(C)(N)CC(=O)OC + [H], 426
amino: CC(C)(N)CN, [CH2]C(C)(N)CN + [H], 426
hydroxy: CC(C)(N)CO, [CH2]C(C)(N)CO + [H], 426
methylthio: CSCC(C)(C)N, [CH2]C(C)(N)CSC + [H], 427
hydroxymethyl: CC(C)(N)CCO, [CH2]C(C)(N)CCO + [H], 427
benzyl: CC(C)(N)CCc1ccccc1, [CH2]C(C)(N)CCc1ccccc1 + [H], 427
cyano: CC(C)(N)CC#N, [CH2]C(C)(N)CC#N + [H], 427
bromo: CC(C)(N)CBr, [CH2]C(C)(N)CBr + [H], 427
methylsulfonyl: CC(C)(N)CS(C)(=O)=O, [CH2]C(C)(N)CS(C)(=O)=O + [H], 428
mercapto: CC(C)(N)CS, [CH2]C(C)(N)CS + [H], 428
trifluoromethyl: CC(C)(N)CC(F)(F)F, [CH2]C(C)(N)CC(F)(F)F + [H], 428
chloro: CC(C)(N)CCl, [CH2]C(C)(N)CCl + [H], 429
carboxy: CC(C)(N)CC(=O)O, [CH2]C(C)(N)CC(=O)O + [H], 429
acetoxy: CC(=O)OCC(C)(C)N, [CH2]C(C)(N)COC(C)=O + [H], 429
ethyl: CCCC(C)(C)N, [CH2]C(C)(N)CCC + [H], 429
methoxy: COCC(C)(C)N, [CH2]C(C)(N)COC + [H], 429
fluoro: CC(C)(N)CF, [CH2]C(C)(N)CF + [H], 430
tert-butyl: CC(C)(C)CC(C)(C)N, [CH2]C(C)(N)CC(C)(C)C + [H], 430
ethynyl: C#CCC(C)(C)N, C#CCC([CH2])(C)N + [H], 430
acetamido: CC(=O)NCC(C)(C)N, [CH2]C(C)(N)CNC(C)=O + [H], 431
nitro: CC(C)(N)C[N+](=O)[O-], [CH2]C(C)(N)C[N+](=O)[O-] + [H], 431
carbamoyl: CC(C)(N)CC(N)=O, [CH2]C(C)(N)CC(N)=O + [H], 431